Bonds broken and formed (calculated, gas phase, 298.15 K, bond dissociation enthalpies in kJ/mol, machine-learned potential, ±1.9 kJ/mol)

ON1CCNCC1 + F → FN1CCNCC1 + O; broken N-O in ON1CCNCC1 261, F-H in F 570; formed N-F in FN1CCNCC1 290, O-H in O 496; ΔH 831 - 786 = 45 kJ/mol